# Conformers, computed (gas phase, atoms numbered as in the SMILES, hydrogens last, from a machine-learned potential, ±0.1 kcal/mol)

## COC(=O)[C@H]1CCC[C@H](NO)C[C@@H]([P@@](C)C[N+](=O)[O-])C1

conformer: shape | energy above the lowest (kcal/mol)
1: C1-O2-C3-O4 -1°; O2-C3-C5-C6 -80°; C8-C9-N10-O11 58°; C9-N10-O11-H33 123°; C12-C13-P14-C15 -170° | 0.00
2: C1-O2-C3-O4 1°; O2-C3-C5-C6 73°; C8-C9-N10-O11 53°; C9-N10-O11-H33 121°; C12-C13-P14-C15 -169° | 0.14
3: C1-O2-C3-O4 -2°; O2-C3-C5-C6 157°; C8-C9-N10-O11 -70°; C9-N10-O11-H33 125°; C12-C13-P14-C15 -39° | 0.78
4: C1-O2-C3-O4 -5°; O2-C3-C5-C6 161°; C8-C9-N10-O11 -74°; C9-N10-O11-H33 125°; C12-C13-P14-C15 110° | 2.37
5: C1-O2-C3-O4 -1°; O2-C3-C5-C6 157°; C8-C9-N10-O11 71°; C9-N10-O11-H33 -127°; C12-C13-P14-C15 78° | 2.55

## COC(=O)[C@H]1CCC[C@](NOCO[Si](C)(C)C)(C(F)F)S1

1: C1-O2-C3-O4 0°; O2-C3-C5-C6 63°; C8-C9-N10-O11 59°; C9-N10-O11-C12 -126°; N10-O11-C12-O13 -70°; C3 on C5 equatorial; N10 on C9 equatorial; C18 on C9 axial | 0.00
2: C1-O2-C3-O4 -2°; O2-C3-C5-C6 24°; C8-C9-N10-O11 -166°; C9-N10-O11-C12 -137°; N10-O11-C12-O13 -73°; C3 on C5 axial; N10 on C9 axial; C18 on C9 equatorial | 0.07
3: C1-O2-C3-O4 1°; O2-C3-C5-C6 -60°; C8-C9-N10-O11 -174°; C9-N10-O11-C12 -140°; N10-O11-C12-O13 -72°; C3 on C5 equatorial; N10 on C9 equatorial; C18 on C9 axial | 0.59
4: C1-O2-C3-O4 -3°; O2-C3-C5-C6 146°; C8-C9-N10-O11 -50°; C9-N10-O11-C12 -131°; N10-O11-C12-O13 73° | 0.76
5: C1-O2-C3-O4 -2°; O2-C3-C5-C6 172°; C8-C9-N10-O11 177°; C9-N10-O11-C12 130°; N10-O11-C12-O13 -174°; C3 on C5 equatorial; N10 on C9 equatorial; C18 on C9 axial | 2.01